Calculated interaction energies (gas phase, molecules kept rigid in the shapes that they have in contact, zero with the same shapes far apart, ±0.4 kJ/mol)

**N and Fc1ccccc1, N···C**

distance (Å): interaction energy (kJ/mol)
3.06: -5.6
3.26: -11.6
3.46: -13.0
3.66: -12.2
3.86: -10.6
4.16: -8.1
4.46: -6.0
4.96: -3.6
5.46: -2.1
6.46: -0.9
7.46: -0.4
9.46: -0.1

**CC[C@@H](Cl)CN and C, Cl···C**

3.61: -2.6
3.81: -5.3
4.01: -5.9
4.21: -5.5
4.41: -4.8
4.71: -3.7
5.01: -2.7
5.51: -1.5
6.01: -0.9
7.01: -0.3
8.01: -0.2
10.01: 0.0

**OCC1CC1 and ClC(Cl)Cl, C···Cl**

3.37: -10.3
3.57: -21.7
3.77: -24.3
3.97: -22.9
4.17: -20.0
4.47: -15.4
4.77: -11.5
5.27: -7.0
5.77: -4.4
6.77: -2.0
7.77: -1.0
9.77: -0.4

**CO[C@@H]1CCO1 and CN, C···N**

3.00: -7.9
3.20: -13.9
3.40: -15.3
3.60: -14.5
3.80: -12.8
4.10: -10.0
4.40: -7.5
4.90: -4.6
5.40: -2.9
6.40: -1.3
7.40: -0.7
9.40: -0.2

**CBCOC and Cc1ccccc1, B···C**

2.89: -9.2
3.09: -18.2
3.29: -20.2
3.49: -19.1
3.69: -16.6
3.99: -12.6
4.29: -9.2
4.79: -5.3
5.29: -3.1
6.29: -1.1
7.29: -0.5
9.29: -0.1

**Oc1ccccn1 and NO, H···N**

1.37: -14.7
1.57: -60.0
1.77: -69.7
1.97: -64.6
2.17: -54.7
2.47: -39.2
2.77: -26.9
3.27: -14.1
3.77: -7.5
4.77: -2.5
5.77: -0.8
7.77: -0.2